## Calculated proton affinities of CC(=C=O)C(N)=O (isolated molecules, 298.15 K, ±0.019 eV)

| ion formed | atom | proton affinity (eV) |
| --- | --- | --- |
| CC(=C=O)C(N)=[OH+] | O | 9.128 |
| CC(=C=[OH+])C(N)=O | O | 6.939 |